## Computed conformers (isolated molecules, atoms numbered as in the SMILES, hydrogens last, ±0.004 eV)

### C1C[C@H]2NC[C@H]3CSC[C@@H]3[C@@H]2CN1

conformer	shape	ΔE (eV)
1	differs in other angles	0.000
2	differs in other angles	0.044
3	differs in other angles	0.223

### C1C[C@H]2NC[C@@H]3CSC[C@H]3[C@H]2CN1

conformer	shape	ΔE (eV)
1	N4 on C3 axial; C10 on C11 equatorial; C2 on C3 equatorial; C7 on C6 equatorial; C9 on C10 equatorial; C12 on C11 axial	0.000
2	differs in other angles	0.173

### N[C@H](Br)C(=O)OCCO

conformer	shape	ΔE (eV)
1	H10-N1-C2-Br3 72°; N1-C2-C4-O5 25°; C2-C4-O6-C7 -167°; C4-O6-C7-C8 78°; O6-C7-C8-O9 59°	0.000
2	H10-N1-C2-Br3 65°; N1-C2-C4-O5 -139°; C2-C4-O6-C7 168°; C4-O6-C7-C8 -78°; O6-C7-C8-O9 -59°	0.054
3	H10-N1-C2-Br3 71°; N1-C2-C4-O5 30°; C2-C4-O6-C7 -176°; C4-O6-C7-C8 -87°; O6-C7-C8-O9 -63°	0.076
4	H10-N1-C2-Br3 -57°; N1-C2-C4-O5 30°; C2-C4-O6-C7 -178°; C4-O6-C7-C8 -81°; O6-C7-C8-O9 -67°	0.114
5	H10-N1-C2-Br3 72°; N1-C2-C4-O5 28°; C2-C4-O6-C7 -177°; C4-O6-C7-C8 179°; O6-C7-C8-O9 178°	0.136

### CN(CC1CCC1)C(=O)CCC(=O)O

conformer	shape	ΔE (eV)
1	C1-N2-C3-C4 71°; N2-C3-C4-C5 66°; C1-N2-C8-O9 -174°; N2-C8-C10-C11 -167°; C8-C10-C11-C12 66°	0.000
2	C1-N2-C3-C4 -80°; N2-C3-C4-C5 175°; C1-N2-C8-O9 -2°; N2-C8-C10-C11 -173°; C8-C10-C11-C12 -79°; hydrogen bond O14-H···O9 1.73 Å	0.016
3	C1-N2-C3-C4 -64°; N2-C3-C4-C5 -66°; C1-N2-C8-O9 1°; N2-C8-C10-C11 -177°; C8-C10-C11-C12 -78°; hydrogen bond O14-H···O9 1.73 Å	0.022
4	C1-N2-C3-C4 -86°; N2-C3-C4-C5 -173°; C1-N2-C8-O9 -178°; N2-C8-C10-C11 -171°; C8-C10-C11-C12 67°	0.029
5	C1-N2-C3-C4 -98°; N2-C3-C4-C5 70°; C1-N2-C8-O9 180°; N2-C8-C10-C11 -172°; C8-C10-C11-C12 68°	0.041

### COC1CCN(N)CC1

conformer	shape	ΔE (eV)
1	C1-O2-C3-C4 167°; C5-N6-N7-H18 -40°; O2 on C3 equatorial; N7 on N6 equatorial	0.000
2	C1-O2-C3-C4 -162°; C5-N6-N7-H18 -81°; O2 on C3 axial; N7 on N6 equatorial	0.002
3	C1-O2-C3-C4 -57°; C5-N6-N7-H18 163°; O2 on C3 equatorial; N7 on N6 equatorial	0.090
4	C1-O2-C3-C4 -169°; C5-N6-N7-H18 173°; O2 on C3 axial; N7 on N6 equatorial	0.108
5	C1-O2-C3-C4 -63°; C5-N6-N7-H18 66°; O2 on C3 equatorial; N7 on N6 equatorial	0.188

### CC[C@H]1COCO1

conformer	shape	ΔE (eV)
1	C1-C2-C3-C4 -179°	0.000
2	C1-C2-C3-C4 64°	0.011
3	C1-C2-C3-C4 -59°	0.065